Geometry, computed (gas phase, Å, at the energy minimum)

27
C8H11Cl2NO5
H 0.2873 3.1245 3.5628
H -1.5507 1.0938 -1.4525
C 0.6575 1.0017 1.1838
O 1.8666 -2.1777 -2.4337
H 1.7066 2.0617 3.3437
H 2.0272 -0.0343 -0.8302
O 1.2146 0.0783 1.7299
H 0.6984 -1.6384 0.2625
H 1.2307 -0.2881 -2.9818
Cl -1.6929 -1.5238 -2.5305
O 0.7897 0.3700 -2.4352
C 0.6331 2.1607 3.2102
H -1.7697 1.6754 0.2016
C 0.4038 -1.4082 -0.7624
H 0.5509 2.0093 -0.6691
C 0.2477 1.0418 -0.2693
Cl -3.5101 -0.5731 -0.0044
H 0.1301 1.3533 3.7349
C -1.1132 -1.5598 -0.8470
H -1.4403 -0.6614 1.0388
N 1.0494 -2.4966 -1.5794
C 0.9672 -0.0237 -1.0971
O 0.3043 2.1249 1.8133
O 0.7198 -3.6374 -1.3193
H -1.3947 -2.5364 -0.4645
C -1.2781 0.9241 -0.4121
C -1.7350 -0.4606 0.0070
SMILES: COC(=O)[C@@H]1C[C@@H](Cl)[C@@H](Cl)[C@@H]([N+](=O)[O-])[C@H]1O

27
C8H11Cl2NO5
C 0.2166 -1.9118 0.1014
H -0.1731 2.0004 1.5858
O 1.3607 -2.2623 0.2742
O 1.7196 3.3726 1.8979
C -0.3687 -4.1235 -0.3554
H -2.0074 1.7470 -1.7544
C -1.0404 -0.0323 -0.9951
H -1.2716 -4.6626 -0.6144
Cl -0.8210 4.0164 -0.4255
C 0.8999 0.4303 0.5493
C -0.3288 2.3152 -0.5574
H 1.6090 0.3874 -0.2847
H 0.3825 -4.2286 -1.1329
C -0.2794 -0.4918 0.2491
H 1.9642 -0.7433 1.6225
O 2.4323 2.7583 -0.0592
C 0.4200 1.8678 0.6850
N 1.6290 2.7432 0.8631
H -0.9606 -0.4809 1.1044
O 1.5365 0.1088 1.7605
H -1.8916 -0.6824 -1.1800
H -0.3848 -0.0840 -1.8697
Cl -2.7494 1.5115 0.4409
H 0.3487 2.2640 -1.4098
C -1.5136 1.4066 -0.8483
H 0.0374 -4.4778 0.5875
O -0.7660 -2.7482 -0.2347
SMILES: COC(=O)[C@@H]1C[C@@H](Cl)[C@@H](Cl)[C@H]([N+](=O)[O-])[C@H]1O

27
C8H11Cl2NO5
H 1.1284 2.0524 0.6746
C 0.1461 0.4749 1.7443
H 0.9987 -0.2039 1.7052
H -0.0382 1.6235 -1.5023
H -2.0005 0.3027 1.8642
H 4.2958 0.9260 -1.7746
O 1.3288 -1.1740 -1.2337
C 1.2842 0.0266 -1.1203
Cl -1.1591 -1.5890 2.9609
H 3.8527 -0.5141 -0.8152
C 0.1951 1.4970 0.6169
O -2.3800 -3.0139 0.0034
H -0.4237 -1.7251 0.1928
C -1.2224 0.0022 -0.8186
H -0.6271 2.1991 0.7438
C -1.1400 -0.3392 1.6927
C 3.5598 0.1450 -1.6279
Cl 0.2688 1.3321 3.3010
N -2.4874 -1.8303 0.2461
O -3.5534 -1.2345 0.3998
O 2.3403 0.8265 -1.2966
H -3.0830 0.4600 -0.5063
H 3.4281 -0.4395 -2.5336
O -2.2747 0.9355 -0.7332
C 0.0569 0.8313 -0.7585
H -1.2624 -0.5575 -1.7578
C -1.2317 -1.0137 0.3329
SMILES: COC(=O)[C@@H]1C[C@@H](Cl)[C@H](Cl)[C@@H]([N+](=O)[O-])[C@H]1O

29
C9H17NO2
H -1.3056 -2.0805 -0.1075
H -0.8166 4.3994 0.3397
H 1.5867 -1.5401 0.6836
H 2.5134 0.5935 0.3069
H 0.3182 -5.4728 1.5496
H -0.2472 -4.0564 2.5931
C -1.7837 3.9052 0.3759
H -2.3869 4.2447 -0.4618
H 0.1860 0.4282 1.1842
H 0.2219 -4.0796 -0.4316
H -2.2837 4.1071 1.3158
C 1.6605 0.9786 -0.2532
O -1.6186 2.4838 0.3258
C -0.9860 2.0332 -0.7697
N 1.9453 0.8425 -1.6811
H -0.7427 -1.9288 1.5518
H 1.3677 1.4902 -2.2037
H -1.6893 0.0828 -0.3290
C 0.4235 0.1706 0.1471
C 0.0115 -4.4391 1.6142
C -0.4384 -2.2185 0.5427
C 0.7090 -1.3271 0.0681
O -0.5969 2.7620 -1.6511
H -0.6210 0.1999 -1.7424
C -0.0493 -3.6630 0.5334
C -0.7875 0.5461 -0.7236
H 2.9051 1.0940 -1.8697
H 0.9800 -1.5787 -0.9594
H 1.5246 2.0230 0.0518
SMILES: C=CCC[C@@H](CN)CC(=O)OC

19
C3H8BN4O2P
O -1.2807 -0.4925 2.5828
B -1.5977 -1.3558 1.5942
N -1.3519 -2.1384 -0.8101
H 2.4622 0.4730 -1.2019
H -0.8519 2.4853 -0.8350
N -0.1452 -0.3867 -0.4234
O -2.4593 -2.3606 1.8544
P 0.6395 0.9868 0.3301
H 0.4823 1.9654 -1.8939
C -1.0154 -1.2687 0.1252
H 2.7128 -0.2465 0.4076
H 0.7579 3.1795 -0.6199
N -0.6802 -1.7804 -1.9341
H -0.6622 0.1938 2.3113
C 0.2141 2.2727 -0.8850
H -2.6052 -2.9052 1.0755
H 2.9736 1.4841 0.1729
C 2.3638 0.6329 -0.1300
N 0.0432 -0.7387 -1.7206
SMILES: CP(C)n1nnnc1B(O)O

28
C10H17N
H 1.1018 -0.9713 -3.8754
H 1.3795 -0.1662 3.2793
H -0.5240 -1.8010 0.7630
H -2.5764 -0.8018 -1.2373
C 1.3278 -0.5025 -2.9287
N 0.6292 -0.1536 1.3316
C -0.4054 -0.7382 0.5015
C -1.7558 -0.0783 0.6048
H 1.3435 2.4231 -1.5616
C 2.0713 0.8087 -0.4041
C 1.8558 0.1670 0.7548
C -1.9615 1.0250 1.3235
H -3.7864 -0.2372 -0.0770
C 1.0341 1.4052 -1.3047
H -0.0846 -0.7279 -0.5406
H -1.1489 1.4869 1.8664
H 0.0867 1.5181 -0.7703
H 2.7159 -0.1156 1.3532
H -2.9403 1.4819 1.3737
H -2.9710 -1.7886 0.1583
H 3.1065 0.9393 -0.6905
C 0.6964 -0.7378 2.6554
H -0.2902 -0.7003 3.1144
C -2.8376 -0.7587 -0.1779
C 0.7872 0.6684 -2.5939
H 2.0077 -1.0148 -2.2609
H 1.0284 -1.7842 2.6322
H 0.1105 1.1543 -3.2891
SMILES: C=CC/C=C\N(C)CC(=C)C